**Geometry and vibrations, computed (gas phase, Å, at the energy minimum)**

CC(=O)OCC(=O)[N+](=O)[O-], C4H5NO5:

Harmonic vibrations (cm^-1): 35, 58, 60, 90, 104, 220, 302, 310, 360, 387, 454, 515, 603, 635, 679, 782, 852, 859, 1002, 1039, 1047, 1075, 1133, 1263, 1297, 1358, 1400, 1417, 1451, 1480, 1487, 1630, 1819, 1912, 3070, 3099, 3146, 3158, 3188
Zero-point energy: 64.0 kcal/mol
Entropy at 298.15 K (vibrations below 60 cm^-1 counted as 60): 424.4 J/(mol K)
Rotational constants (GHz): 3.398, 0.734, 0.693

15
CC(=O)OCC(=O)[N+](=O)[O-] C4H5NO5
H -1.6225 -0.1265 -0.4076
O -1.7822 1.0327 3.2442
O -2.9008 1.1864 1.3773
O 0.1883 -1.7086 -0.0935
C -0.8722 0.6459 -0.2568
O 0.4412 0.7625 1.7831
O 0.3271 0.3635 -0.9454
C 2.0589 -1.1288 -1.5030
C -0.5916 0.7847 1.2181
H 2.8118 -0.4379 -1.1298
H 2.3841 -2.1521 -1.3589
C 0.7791 -0.9081 -0.7651
H 1.9133 -0.9223 -2.5609
H -1.2511 1.5888 -0.6413
N -1.8834 1.0197 2.0395

CC(=O)[Si](C)(C)C, C5H12OSi:

Harmonic vibrations (cm^-1): 4, 114, 123, 130, 136, 161, 169, 194, 203, 205, 308, 394, 478, 591, 653, 681, 704, 709, 759, 772, 865, 869, 872, 940, 991, 1171, 1288, 1291, 1297, 1377, 1454, 1458, 1460, 1464, 1467, 1473, 1475, 1479, 1695, 3027, 3027, 3028, 3035, 3098, 3109, 3110, 3114, 3117, 3118, 3127, 3141
Zero-point energy: 98.5 kcal/mol
Entropy at 298.15 K (vibrations below 60 cm^-1 counted as 60): 430.0 J/(mol K)
Rotational constants (GHz): 2.427, 1.637, 1.424

19
CC(=O)[Si](C)(C)C C5H12OSi
C 0.0136 -0.3204 -2.2381
H -0.4598 2.9091 1.7934
H -2.2528 -1.0167 0.0722
O -0.0908 2.4175 -0.6425
C -0.1716 1.5192 0.1813
Si 0.0816 -0.3030 -0.3826
H 0.7759 0.3385 -2.6530
H 0.1763 -1.3263 -2.6272
C -1.2620 -1.3589 0.3737
H -0.9544 0.0318 -2.5944
H 0.3101 1.3683 2.2687
H -1.1588 -2.3980 0.0571
H 2.5460 -0.2067 -0.1347
H 1.9687 -1.8717 -0.0748
C 1.7534 -0.8513 0.2463
H -1.2155 -1.3391 1.4634
C -0.4467 1.8335 1.6341
H -1.4091 1.4052 1.9210
H 1.7959 -0.8311 1.3361

CC(=O)c1ccncc1, C7H7NO:

Harmonic vibrations (cm^-1): 50, 151, 173, 212, 358, 382, 432, 460, 593, 602, 674, 748, 750, 829, 896, 971, 987, 1008, 1010, 1048, 1085, 1102, 1112, 1238, 1257, 1295, 1354, 1398, 1440, 1478, 1487, 1527, 1608, 1642, 1755, 3048, 3120, 3169, 3178, 3182, 3210, 3219
Zero-point energy: 79.0 kcal/mol
Entropy at 298.15 K (vibrations below 60 cm^-1 counted as 60): 365.1 J/(mol K)
Rotational constants (GHz): 3.855, 1.218, 0.931

16
CC(=O)c1ccncc1 C7H7NO
H -1.0304 0.3478 1.5054
H 0.9455 -0.6294 2.4799
C 0.2036 -0.0606 -0.2232
H 1.1456 1.0968 2.2107
C -0.9954 0.1835 0.4385
N -2.2243 0.0227 -1.6198
H -3.1193 0.4026 0.1888
C 1.5547 0.1161 1.9691
H -1.1273 -0.3654 -3.3141
C 0.1616 -0.2631 -1.6000
C -1.0649 -0.2118 -2.2451
H 1.0760 -0.4561 -2.1406
C -2.1732 0.2145 -0.3014
H 2.5806 0.0510 2.3154
C 1.5268 -0.1132 0.4818
O 2.5405 -0.3353 -0.1454